Isomers, computed (gas phase, 298.15 K)

**C10H15FO (±0.2 kcal/mol)**

| isomer | relative enthalpy (kcal/mol) |
| --- | --- |
| CC(=O)C[C@@H]1CCC=C[C@@H]1CF | 0.0 |
| CC(=O)C[C@@H]1CCC=C[C@H]1CF | 0.5 |

**C10H14O3 (±0.6 kcal/mol)**

| isomer | relative enthalpy (kcal/mol) |
| --- | --- |
| COC(=O)[C@@H]1CCC=C[C@H]1C(C)=O | 0.0 |
| COC(=O)c1cocc1C(C)(C)C | 4.3 |
| C=C/C=C(/C(=O)OC(C)=O)C(C)C | 7.5 |
| OCC[C@@H](CO)Oc1ccccc1 | 13.4 |
| C=CCCC(=O)C(=O)CCC(C)=O | 16.2 |
| O=C(O)C[C@@H]1C=CCC[C@H]1[C@@H]1CO1 | 18.7 |
| C=C[C@@H](OC(=O)CC(=C)C)C(C)=O | 19.0 |
| C=CC/C=C/C(=O)OCCC(C)=O | 19.2 |
| C=C(C)C(=O)/C=C\[C@@H](O)CC(C)=O | 23.0 |
| CC(=O)O[C@@H]1C=CCC[C@H]1[C@H]1CO1 | 25.0 |
| CC#CCC(=O)C[C@@H](O)CC(C)=O | 34.9 |
| c1coc(COCOC2CCC2)c1 | 49.7 |

**C11H10FNO2S (±0.3 kcal/mol)**

| isomer | relative enthalpy (kcal/mol) |
| --- | --- |
| CS[C@@H]1C(=O)NC(=O)[C@H]1c1ccc(F)cc1 | 0.0 |
| CS[C@@H]1C(=O)NC(=O)[C@@H]1c1ccc(F)cc1 | 0.8 |